## Conformers (calculated, isolated molecules, atoms numbered as in the SMILES, hydrogens last, from a machine-learned potential, ±0.1 kcal/mol)

### N[C@@]1([N+](=O)[O-])CCO[C@@](/N=N/[C@@H]2CCCCNC2)(C(F)F)C1

| conformer | shape | ΔE (kcal/mol) |
| --- | --- | --- |
| 1 | H23-N1-C2-N3 56°; N1-C2-N3-O4 121°; O8-C9-N10-N11 49°; N10-N11-C12-C13 -137°; O8-C9-C19-F20 -177°; N1 on C2 equatorial; N3 on C2 axial; N10 on C9 axial; C19 on C9 equatorial | 0.00 |
| 2 | H23-N1-C2-N3 63°; N1-C2-N3-O4 0°; O8-C9-N10-N11 -152°; N10-N11-C12-C13 11°; O8-C9-C19-F20 -65°; N1 on C2 axial; N3 on C2 equatorial; N10 on C9 equatorial; C19 on C9 axial | 1.59 |
| 3 | H23-N1-C2-N3 71°; N1-C2-N3-O4 6°; O8-C9-N10-N11 -65°; N10-N11-C12-C13 -122°; O8-C9-C19-F20 176°; N1 on C2 axial; N3 on C2 equatorial; N10 on C9 equatorial; C19 on C9 axial | 2.24 |
| 4 | H23-N1-C2-N3 72°; N1-C2-N3-O4 -172°; O8-C9-N10-N11 156°; N10-N11-C12-C13 -117°; O8-C9-C19-F20 153°; N1 on C2 axial; N3 on C2 equatorial; N10 on C9 equatorial; C19 on C9 axial | 2.56 |
| 5 | H23-N1-C2-N3 -169°; N1-C2-N3-O4 112°; O8-C9-N10-N11 173°; N10-N11-C12-C13 128°; O8-C9-C19-F20 62°; N1 on C2 equatorial; N3 on C2 axial; N10 on C9 axial; C19 on C9 equatorial | 3.68 |

### C=C[C@@H](N/C=C/COC)c1ccc(C#N)cc1

| conformer | shape | ΔE (kcal/mol) |
| --- | --- | --- |
| 1 | C1-C2-C3-N4 133°; C2-C3-N4-C5 -79°; C3-N4-C5-C6 14°; C5-C6-C7-O8 118°; C6-C7-O8-C9 -70° | 0.00 |
| 2 | C1-C2-C3-N4 -12°; C2-C3-N4-C5 -177°; C3-N4-C5-C6 142°; C5-C6-C7-O8 118°; C6-C7-O8-C9 176° | 0.37 |
| 3 | C1-C2-C3-N4 134°; C2-C3-N4-C5 -79°; C3-N4-C5-C6 13°; C5-C6-C7-O8 -114°; C6-C7-O8-C9 -176° | 0.45 |
| 4 | C1-C2-C3-N4 121°; C2-C3-N4-C5 -173°; C3-N4-C5-C6 146°; C5-C6-C7-O8 5°; C6-C7-O8-C9 -178° | 0.56 |

### C=C[C@@H](N/C=C\COC)c1ccc(C#N)cc1

| conformer | shape | ΔE (kcal/mol) |
| --- | --- | --- |
| 1 | C1-C2-C3-N4 -121°; C2-C3-N4-C5 -170°; C3-N4-C5-C6 -152°; C5-C6-C7-O8 42°; C6-C7-O8-C9 -179°; hydrogen bond N4-H···O8 2.10 Å | 0.00 |
| 2 | C1-C2-C3-N4 5°; C2-C3-N4-C5 -159°; C3-N4-C5-C6 -148°; C5-C6-C7-O8 42°; C6-C7-O8-C9 68°; hydrogen bond N4-H···O8 2.10 Å | 0.03 |
| 3 | C1-C2-C3-N4 122°; C2-C3-N4-C5 -172°; C3-N4-C5-C6 -154°; C5-C6-C7-O8 44°; C6-C7-O8-C9 180°; hydrogen bond N4-H···O8 2.12 Å | 1.09 |
| 4 | C1-C2-C3-N4 119°; C2-C3-N4-C5 -175°; C3-N4-C5-C6 150°; C5-C6-C7-O8 -33°; C6-C7-O8-C9 -180°; hydrogen bond N4-H···O8 2.04 Å | 1.12 |
| 5 | C1-C2-C3-N4 -9°; C2-C3-N4-C5 -75°; C3-N4-C5-C6 -156°; C5-C6-C7-O8 46°; C6-C7-O8-C9 -179°; hydrogen bond N4-H···O8 2.07 Å | 1.68 |

### CO[C@@]1(/N=N/c2cc(SC)co2)O[C@@]1(F)S(=O)(=O)Nc1nncs1

| conformer | shape | ΔE (kcal/mol) |
| --- | --- | --- |
| 1 | C1-O2-C3-N4 -63°; O2-C3-N4-N5 153°; N4-N5-C6-C7 -179°; C7-C8-S9-C10 -71°; O13-C14-S16-O17 -74° | 0.00 |
| 2 | C1-O2-C3-N4 -62°; O2-C3-N4-N5 -95°; N4-N5-C6-C7 179°; C7-C8-S9-C10 74°; O13-C14-S16-O17 154° | 0.74 |
| 3 | C1-O2-C3-N4 -80°; O2-C3-N4-N5 -4°; N4-N5-C6-C7 179°; C7-C8-S9-C10 179°; O13-C14-S16-O17 14° | 2.53 |
| 4 | C1-O2-C3-N4 -71°; O2-C3-N4-N5 -100°; N4-N5-C6-C7 179°; C7-C8-S9-C10 -179°; O13-C14-S16-O17 33° | 3.79 |
| 5 | C1-O2-C3-N4 67°; O2-C3-N4-N5 8°; N4-N5-C6-C7 -180°; C7-C8-S9-C10 -71°; O13-C14-S16-O17 131° | 3.80 |

### CO[C@@]1(/N=N/c2cc(SC)co2)O[C@]1(F)S(=O)(=O)Nc1nncs1

| conformer | shape | ΔE (kcal/mol) |
| --- | --- | --- |
| 1 | C1-O2-C3-N4 -69°; O2-C3-N4-N5 87°; N4-N5-C6-C7 -177°; C7-C8-S9-C10 175°; O13-C14-S16-O17 68° | 0.00 |
| 2 | C1-O2-C3-N4 76°; O2-C3-N4-N5 -108°; N4-N5-C6-C7 -2°; C7-C8-S9-C10 65°; O13-C14-S16-O17 -35°; hydrogen bond N19-H···N5 2.27 Å | 0.86 |
| 3 | C1-O2-C3-N4 -62°; O2-C3-N4-N5 129°; N4-N5-C6-C7 -179°; C7-C8-S9-C10 70°; O13-C14-S16-O17 -54° | 2.07 |
| 4 | C1-O2-C3-N4 83°; O2-C3-N4-N5 -11°; N4-N5-C6-C7 173°; C7-C8-S9-C10 179°; O13-C14-S16-O17 -38° | 2.10 |
| 5 | C1-O2-C3-N4 -61°; O2-C3-N4-N5 124°; N4-N5-C6-C7 -179°; C7-C8-S9-C10 -73°; O13-C14-S16-O17 176° | 2.73 |

### N#Cc1ccc(/C=C\C=C\C=O)cc1

| conformer | shape | ΔE (kcal/mol) |
| --- | --- | --- |
| 1 | C5-C6-C7-C8 -141°; C7-C8-C9-C10 -176°; C9-C10-C11-O12 -180° | 0.00 |
| 2 | C5-C6-C7-C8 -38°; C7-C8-C9-C10 174°; C9-C10-C11-O12 3° | 1.56 |
| 3 | C5-C6-C7-C8 44°; C7-C8-C9-C10 36°; C9-C10-C11-O12 179° | 3.98 |
| 4 | C5-C6-C7-C8 45°; C7-C8-C9-C10 39°; C9-C10-C11-O12 3° | 5.55 |